**Computed enthalpies of isomers (isolated molecules, 298.15 K)**

**C10H8N2OS (±0.6 kcal/mol)**

isomer: enthalpy above the lowest of these (kcal/mol)
- N#Cc1ccc(/C=N/C(=O)CS)cc1: 22.3
- NC(=O)c1ncccc1-c1cccs1: 1.8
- N#Cc1ccc([C@H]2C(=O)N[C@H]2S)cc1: 20.4
- NC(=O)c1ccc(-c2ccncc2)s1: 0.0
- N#Cc1ccc([C@H]2NC(=O)[C@@H]2S)cc1: 21.4

**C10H16O2 (±0.2 kcal/mol)**

- C=C(C)C(=O)/C=C\[C@H](O)C(C)C: 0.0
- C=C(C)C(=O)/C=C/[C@H](O)C(C)C: 0.6

**C10H11NO3 (±0.2 kcal/mol)**

- CC(=O)C[C@H]1NC(=O)[C@H]1c1ccco1: 0.0
- CC(=O)C[C@H]1NC(=O)[C@@H]1c1ccco1: 0.6

**C11H9NO (±0.6 kcal/mol)**

- Oc1cccnc1-c1ccccc1: 0.0
- C#Cc1cccc2cc(CO)[nH]c12: 35.3
- O=Cc1ccc(-c2ccccc2)[nH]1: 0.1

**C17H27N3O2 (±0.9 kcal/mol)**

- N#C[C@H]1C[C@H]2C[C@](CCO)(NC(=O)C3CCCC3)CC[C@H]2N1: 0.0
- CCO[C@H]1C[C@H](NO)N(C(C)(C)C/C=C/c2ccncc2)C1: 67.9
- N#C[C@]1(NC(=O)C2CCCCCC2)NCO[C@H]2CCCC[C@@H]21: 0.9
- CC(=O)[C@H]1CNC[C@H](C[C@@H]2CNc3oc(C(C)(C)C)nc32)C1: 21.9
- C=C[C@]1([C@H](Cc2ccccc2)OCN)CCCNC[C@H]1NO: 72.5

**C17H29F3NOPS (±0.3 kcal/mol)**

- CC[P@](CNC)C[C@@H]1CCC[C@H]2C[C@H]3CSC[C@]3(C(F)(F)F)O[C@@H]21: 0.0
- CC[P@](CNC)C[C@H]1CCC[C@H]2C[C@@H]3CSC[C@@]3(C(F)(F)F)O[C@H]21: 0.1
- CC[P@](CNC)C[C@H]1CCC[C@@H]2C[C@H]3CSC[C@@]3(C(F)(F)F)O[C@@H]21: 0.2
- CC[P@](CNC)C[C@H]1CCC[C@@H]2C[C@H]3CSC[C@]3(C(F)(F)F)O[C@H]21: 1.4

**C15H18FN3O3S (±1 kcal/mol)**

- O=S(=O)(Nc1ncc2ccccc2n1)[C@]1(CCO)CC[C@@H](F)C1: 0.0
- CC(=O)[C@H]1[C@H](C(C)=O)CC[C@H]1C#CCNCOc1nnc(F)s1: 71.6

**C5H8O3 (±0.4 kcal/mol)**

- CC(=O)/C=C(\O)CO: 0.0
- C=C[C@H](O)C(=O)OC: 8.7
- C1CC1[C@H]1COOO1: 135.5
- CC(=O)C/C(O)=C/O: 7.0